**Calculated conformers of C#Cc1cc(F)cc(NC(C)=O)c1 (gas phase, atoms numbered as in the SMILES, hydrogens last, ±0.1 kcal/mol)**

conformer: shape | relative energy (kcal/mol)
- 1: C7-C8-N9-C10 2°; C8-N9-C10-C11 177° | 0.00
- 2: C7-C8-N9-C10 -177°; C8-N9-C10-C11 177° | 0.60
- 3: C7-C8-N9-C10 0°; C8-N9-C10-C11 0° | 3.99
- 4: C7-C8-N9-C10 179°; C8-N9-C10-C11 1° | 4.13